Vibrations of CC(C)(C)/C=C\c1ccc(F)cc1, C12H15F (calculated, gas phase, harmonic)

Frequencies (harmonic, cm-1): 9, 30, 59, 142, 167, 227, 257, 286, 293, 316, 329, 365, 382, 412, 417, 422, 464, 514, 571, 644, 663, 703, 728, 756, 804, 833, 845, 875, 925, 946, 956, 961, 964, 978, 1002, 1035, 1052, 1061, 1108, 1175, 1195, 1239, 1245, 1259, 1266, 1300, 1321, 1333, 1396, 1403, 1420, 1432, 1444, 1485, 1490, 1492, 1508, 1512, 1524, 1549, 1634, 1654, 1700, 3023, 3026, 3035, 3100, 3103, 3105, 3108, 3110, 3114, 3135, 3139, 3186, 3187, 3214, 3215
Zero-point energy: 6.465 eV
Entropy at 298.15 K (vibrations below 60 cm^-1 counted as 60): 465.1 J/(mol K)
Rotational constants (GHz): 1.780, 0.399, 0.388